Geometry and vibrations, computed (isolated molecules, Å, at the energy minimum)

**CP(C)[C@@H]1CC[C@@H]2CCC[C@H]21, C10H19P**

Vibrational wavenumbers, cm⁻¹: 43, 74, 94, 115, 169, 192, 205, 215, 241, 252, 290, 332, 423, 473, 545, 590, 642, 688, 726, 745, 770, 822, 844, 856, 874, 898, 915, 938, 944, 964, 967, 987, 993, 1014, 1070, 1092, 1128, 1140, 1158, 1169, 1207, 1232, 1254, 1266, 1275, 1286, 1303, 1313, 1317, 1321, 1326, 1328, 1332, 1361, 1396, 1407, 1466, 1468, 1477, 1481, 1489, 1492, 1501, 1510, 1519, 2971, 2984, 2997, 3020, 3023, 3037, 3039, 3041, 3048, 3062, 3087, 3089, 3100, 3107, 3108, 3109, 3115, 3126, 3130
Zero-point energy: 712 kJ/mol
Entropy at 298.15 K (vibrations below 60 cm^-1 counted as 60): 456.1 J/(mol K)
Rotational constants (GHz): 1.673, 0.648, 0.499

30
CP(C)[C@@H]1CC[C@@H]2CCC[C@H]21 C10H19P
H 1.875 2.051 -2.968
H 2.412 0.474 0.838
C -0.414 0.084 -0.684
H 2.104 -0.096 3.122
C 0.252 0.076 0.687
C -1.983 -0.560 1.160
H 2.281 1.480 -1.352
H -2.040 1.055 -3.086
H -2.256 0.281 1.801
C 1.689 -0.329 0.975
C -0.961 1.092 -3.235
C 1.611 1.328 -2.197
H 2.156 -1.755 2.573
H -0.073 -1.870 3.397
H -0.756 1.824 -4.015
H 1.759 0.321 -2.591
H -2.376 -0.845 -0.987
H 1.979 -1.150 0.316
H -0.231 -0.116 3.388
P -0.130 1.606 -1.678
H -0.355 -1.935 0.957
H -2.478 0.825 -0.467
C 0.118 -0.973 2.809
C -0.549 -0.971 1.445
H -0.059 -0.782 -1.257
H -0.616 0.112 -3.571
H -2.714 -1.350 1.319
C 1.626 -0.812 2.455
C -1.924 -0.106 -0.327
H 0.053 1.042 1.172

**CP(C)[C@@H]1CC[C@H]2CCC[C@H]21, C10H19P**

Vibrational wavenumbers, cm⁻¹: 53, 65, 111, 160, 188, 202, 211, 227, 281, 283, 308, 357, 380, 538, 570, 632, 687, 694, 726, 737, 789, 827, 846, 875, 884, 903, 910, 926, 936, 939, 964, 977, 1004, 1032, 1039, 1062, 1079, 1100, 1148, 1196, 1201, 1204, 1220, 1253, 1270, 1299, 1310, 1314, 1316, 1327, 1335, 1339, 1345, 1348, 1364, 1373, 1466, 1469, 1476, 1482, 1491, 1492, 1496, 1504, 1514, 3009, 3020, 3022, 3022, 3024, 3033, 3037, 3046, 3051, 3070, 3087, 3092, 3095, 3099, 3103, 3108, 3109, 3127, 3127
Zero-point energy: 714 kJ/mol
Entropy at 298.15 K (vibrations below 60 cm^-1 counted as 60): 447.2 J/(mol K)
Rotational constants (GHz): 1.840, 0.630, 0.542

30
CP(C)[C@@H]1CC[C@H]2CCC[C@H]21 C10H19P
C -0.690 -2.731 -0.447
C -0.282 3.471 0.004
H 1.834 1.301 2.241
H 1.189 -3.633 -1.149
H -0.945 -0.070 -1.994
C 0.417 -0.682 0.352
H 0.552 3.519 -0.700
H -2.782 -1.056 -0.690
C 0.083 0.694 -0.256
H -1.163 -1.766 1.429
C 0.818 -2.955 -0.381
H -1.278 -3.582 -0.106
H 1.092 -3.368 0.593
H 0.897 1.049 -0.897
H -0.256 4.356 0.640
H 2.403 -1.430 -0.228
H 0.843 -0.587 1.352
H -0.976 -2.529 -1.483
C -1.202 0.427 -1.054
C -1.993 -0.525 -0.156
C 1.535 2.163 1.648
H -1.753 1.332 -1.310
H -1.218 3.490 -0.551
C 1.358 -1.534 -0.518
H 1.593 3.043 2.289
P -0.196 1.968 1.059
H 1.274 -1.220 -1.562
H -2.457 0.043 0.651
H 2.234 2.286 0.818
C -0.929 -1.474 0.405

**CC(C)c1nn(C)nc1S(=O)(=O)c1nnns1, C7H10N6O2S2**

Vibrational wavenumbers, cm⁻¹: 17, 23, 40, 41, 51, 119, 128, 141, 162, 177, 220, 233, 252, 269, 288, 311, 332, 344, 386, 416, 450, 539, 573, 583, 620, 632, 652, 668, 684, 740, 764, 784, 912, 922, 940, 982, 1028, 1034, 1081, 1100, 1132, 1143, 1157, 1158, 1197, 1226, 1246, 1323, 1341, 1353, 1361, 1402, 1416, 1418, 1423, 1438, 1456, 1471, 1492, 1495, 1497, 1504, 1512, 1521, 1544, 3038, 3045, 3079, 3080, 3117, 3125, 3129, 3129, 3164, 3195
Zero-point energy: 508 kJ/mol
Entropy at 298.15 K (vibrations below 60 cm^-1 counted as 60): 555.1 J/(mol K)
Rotational constants (GHz): 0.578, 0.292, 0.268

27
CC(C)c1nn(C)nc1S(=O)(=O)c1nnns1 C7H10N6O2S2
N 0.175 4.943 -0.299
H -2.519 -2.000 0.145
H -0.573 -2.793 1.646
C -1.060 -0.747 1.139
N 0.796 -1.027 -1.877
S 1.749 1.313 0.872
N -0.235 -1.385 -1.117
H -1.048 0.219 1.645
H 1.908 -1.157 -3.594
O 3.112 1.541 0.527
C -0.581 -1.813 2.126
H -1.254 -1.855 2.981
H 0.154 -1.400 -3.816
O 1.344 1.015 2.204
C 0.895 2.795 0.384
S 1.667 4.214 -0.107
H -3.155 -1.067 1.504
C -0.108 -0.651 -0.010
H -2.822 -0.271 -0.037
C 1.050 0.128 -0.180
H 0.421 -1.591 2.489
N -0.407 2.900 0.382
N 1.598 -0.121 -1.377
H 1.140 -2.683 -3.082
C 1.013 -1.610 -3.185
N -0.784 4.140 -0.016
C -2.476 -1.038 0.654

**CSc1ccc2ccc(S(C)(=O)=O)nc2c1, C11H11NO2S2**

Vibrational wavenumbers, cm⁻¹: 21, 56, 73, 96, 104, 174, 179, 201, 231, 254, 272, 274, 314, 318, 367, 382, 421, 456, 478, 511, 526, 598, 615, 625, 669, 677, 752, 774, 791, 794, 811, 863, 885, 925, 959, 975, 976, 980, 986, 996, 996, 1090, 1131, 1162, 1171, 1199, 1218, 1277, 1311, 1347, 1354, 1366, 1374, 1414, 1450, 1453, 1465, 1470, 1476, 1493, 1528, 1600, 1629, 1657, 3048, 3068, 3139, 3153, 3172, 3178, 3185, 3193, 3195, 3220, 3228
Zero-point energy: 531 kJ/mol
Entropy at 298.15 K (vibrations below 60 cm^-1 counted as 60): 512.8 J/(mol K)
Rotational constants (GHz): 0.953, 0.218, 0.184

27
CSc1ccc2ccc(S(C)(=O)=O)nc2c1 C11H11NO2S2
C 0.113 -0.836 -1.252
H -1.043 -3.128 -2.628
H -1.574 -1.649 -3.477
H -0.897 -1.209 -1.328
C 2.710 0.180 -0.944
O -1.212 2.240 3.826
C 2.025 1.202 1.215
H -2.821 2.213 1.533
H 1.179 2.004 3.032
H -1.125 -3.094 -4.399
C -0.906 -2.507 -3.511
O -1.666 -0.200 3.796
C -0.222 0.841 1.877
H 3.016 1.613 1.356
C 1.034 1.417 2.139
C 1.745 0.443 0.061
C 0.437 -0.076 -0.102
N -0.540 0.130 0.824
C 2.383 -0.556 -2.046
H 3.713 0.569 -0.825
H 3.124 -0.757 -2.808
C 1.066 -1.074 -2.211
H -3.763 1.433 2.838
C -2.954 1.310 2.121
H -3.114 0.443 1.491
S 0.804 -1.993 -3.677
S -1.513 1.041 3.098

**C=CC[C@@H](F)CC(F)(F)F, C6H8F4**

Vibrational wavenumbers, cm⁻¹: 33, 61, 85, 144, 169, 219, 297, 331, 374, 400, 452, 528, 544, 567, 676, 712, 847, 866, 895, 934, 949, 996, 1026, 1044, 1113, 1138, 1182, 1200, 1267, 1287, 1299, 1323, 1359, 1368, 1405, 1440, 1462, 1482, 1484, 1695, 3050, 3083, 3087, 3109, 3144, 3145, 3167, 3239
Zero-point energy: 357 kJ/mol
Entropy at 298.15 K (vibrations below 60 cm^-1 counted as 60): 418.5 J/(mol K)
Rotational constants (GHz): 1.771, 0.926, 0.732

18
C=CC[C@@H](F)CC(F)(F)F C6H8F4
H 2.269 0.545 0.948
H 0.614 -0.743 -1.315
F 0.522 -1.246 1.941
C -0.060 -1.099 0.681
H 1.743 -1.618 -0.287
H 1.302 1.525 -1.789
C 1.804 1.543 -0.830
H 2.342 2.442 -0.567
F -1.489 0.522 -1.436
H -0.518 -2.057 0.436
C 1.762 0.496 -0.008
C -1.133 -0.035 0.840
C 1.043 -0.781 -0.314
H -0.681 0.945 0.988
H -1.732 -0.279 1.715
C -2.080 0.065 -0.324
F -3.088 0.899 -0.047
F -2.621 -1.123 -0.632

**CC(=O)O/C=C\C=C\[C@@H]1CO1, C8H10O3**

Vibrational wavenumbers, cm⁻¹: 30, 49, 60, 76, 105, 166, 172, 188, 227, 372, 402, 430, 450, 540, 599, 632, 682, 781, 826, 864, 871, 938, 946, 965, 996, 1000, 1070, 1071, 1097, 1134, 1160, 1171, 1207, 1240, 1258, 1276, 1282, 1324, 1393, 1411, 1448, 1480, 1487, 1528, 1674, 1718, 1822, 3067, 3107, 3140, 3142, 3157, 3171, 3185, 3191, 3203, 3245
Zero-point energy: 438 kJ/mol
Entropy at 298.15 K (vibrations below 60 cm^-1 counted as 60): 457.0 J/(mol K)
Rotational constants (GHz): 3.592, 0.335, 0.313

21
CC(=O)O/C=C\C=C\[C@@H]1CO1 C8H10O3
C 1.849 0.174 -2.450
C 1.665 0.767 -1.119
C -0.536 0.703 1.841
H -3.870 -1.112 0.873
H -0.082 -0.289 -0.642
O 2.271 1.075 -3.487
H 1.088 -0.532 -2.765
C 0.463 1.012 1.008
H -2.863 -2.408 1.500
H 1.177 1.746 1.356
H -4.180 -1.751 2.507
H 4.037 0.424 -2.505
H 2.399 1.505 -0.814
C -3.415 -1.513 1.777
H 3.368 -0.721 -3.778
H -0.677 1.128 2.821
C 3.178 0.064 -3.057
C -2.477 -0.500 2.352
O -1.481 -0.226 1.460
O -2.560 0.015 3.432
C 0.647 0.440 -0.310